Isomers, calculated (isolated molecules, 298.15 K, from a machine-learned potential, ±0.012 eV)

C14H18O2:

{"isomer": "C=C(CCO)CO/C=C/c1ccc(C)cc1", "delta_h_relative_to_the_lowest_isomer_listed_ev": 0.060}
{"isomer": "C=C(CCO)CO/C=C\\c1ccc(C)cc1", "delta_h_relative_to_the_lowest_isomer_listed_ev": 0.000}

C15H27NO2:

{"isomer": "O=C[C@H]1CCC[C@H](NC[C@H]2CC[C@@H](CCO)C2)C1", "delta_h_relative_to_the_lowest_isomer_listed_ev": 0.077}
{"isomer": "O=C[C@H]1CCC[C@H](NC[C@@H]2CC[C@@H](CCO)C2)C1", "delta_h_relative_to_the_lowest_isomer_listed_ev": 0.093}
{"isomer": "O=C[C@H]1CCC[C@H](NC[C@H]2CC[C@H](CCO)C2)C1", "delta_h_relative_to_the_lowest_isomer_listed_ev": 0.045}
{"isomer": "O=C[C@H]1CCC[C@@H](NC[C@H]2CC[C@H](CCO)C2)C1", "delta_h_relative_to_the_lowest_isomer_listed_ev": 0.000}

C4H8N2S:

{"isomer": "C=C(C)NC(N)=S", "delta_h_relative_to_the_lowest_isomer_listed_ev": 0.000}
{"isomer": "CS[C@](C)(N)C#N", "delta_h_relative_to_the_lowest_isomer_listed_ev": 0.268}
{"isomer": "CSC[C@H](N)C#N", "delta_h_relative_to_the_lowest_isomer_listed_ev": 0.333}
{"isomer": "N#CCCSCN", "delta_h_relative_to_the_lowest_isomer_listed_ev": 0.336}
{"isomer": "N#CCC[C@H](N)S", "delta_h_relative_to_the_lowest_isomer_listed_ev": 0.111}
{"isomer": "CN(C)CN=C=S", "delta_h_relative_to_the_lowest_isomer_listed_ev": 0.723}